Computed bonds broken and formed (isolated molecules, 298.15 K, bond dissociation enthalpies in kJ/mol, from a machine-learned potential, ±3 kJ/mol):

O=C(Cc1cccs1)ON=Cc1ccco1 + Cl → Clc1cccs1 + CC(=O)ON=Cc1ccco1
Broken: C-C in O=C(Cc1cccs1)ON=Cc1ccco1 432, Cl-H in Cl 431
Formed: C-Cl in Clc1cccs1 409, C-H in CC(=O)ON=Cc1ccco1 413
ΔH = 863 - 822 = 41 kJ/mol